**Conformers, computed (isolated molecules, atoms numbered as in the SMILES, hydrogens last, ±0.4 kJ/mol)**

C=C[C@@H](O/C=C/CC(=O)O)C1CCC1

| conformer | shape | energy above the lowest (kJ/mol) |
| --- | --- | --- |
| 1 | C1-C2-C3-O4 -7°; C2-C3-O4-C5 -80°; C3-O4-C5-C6 7°; C5-C6-C7-C8 -127°; C6-C7-C8-O9 -15° | 0.0 |
| 2 | C1-C2-C3-O4 134°; C2-C3-O4-C5 -77°; C3-O4-C5-C6 2°; C5-C6-C7-C8 115°; C6-C7-C8-O9 -119° | 0.6 |
| 3 | C1-C2-C3-O4 -7°; C2-C3-O4-C5 -78°; C3-O4-C5-C6 175°; C5-C6-C7-C8 -112°; C6-C7-C8-O9 114° | 2.6 |
| 4 | C1-C2-C3-O4 126°; C2-C3-O4-C5 -70°; C3-O4-C5-C6 176°; C5-C6-C7-C8 -125°; C6-C7-C8-O9 -12° | 2.7 |
| 5 | C1-C2-C3-O4 -7°; C2-C3-O4-C5 -78°; C3-O4-C5-C6 176°; C5-C6-C7-C8 115°; C6-C7-C8-O9 -116° | 2.7 |

C=C[C@@H](O/C=C\CC(=O)O)C1CCC1

| conformer | shape | energy above the lowest (kJ/mol) |
| --- | --- | --- |
| 1 | C1-C2-C3-O4 125°; C2-C3-O4-C5 -70°; C3-O4-C5-C6 176°; C5-C6-C7-C8 78°; C6-C7-C8-O9 120° | 0.0 |
| 2 | C1-C2-C3-O4 -6°; C2-C3-O4-C5 -78°; C3-O4-C5-C6 -176°; C5-C6-C7-C8 144°; C6-C7-C8-O9 10° | 1.1 |
| 3 | C1-C2-C3-O4 130°; C2-C3-O4-C5 -61°; C3-O4-C5-C6 156°; C5-C6-C7-C8 -59°; C6-C7-C8-O9 -20° | 1.6 |
| 4 | C1-C2-C3-O4 -7°; C2-C3-O4-C5 -81°; C3-O4-C5-C6 -171°; C5-C6-C7-C8 91°; C6-C7-C8-O9 -103° | 1.8 |
| 5 | C1-C2-C3-O4 130°; C2-C3-O4-C5 -160°; C3-O4-C5-C6 -156°; C5-C6-C7-C8 136°; C6-C7-C8-O9 2° | 4.5 |

C=C[C@@H](O/C=C\CC(C)=O)[C@@H]1CO1

| conformer | shape | energy above the lowest (kJ/mol) |
| --- | --- | --- |
| 1 | C1-C2-C3-O4 -4°; C2-C3-O4-C5 -156°; C3-O4-C5-C6 178°; C5-C6-C7-C8 -50°; C6-C7-C8-C9 -45° | 0.0 |
| 2 | C1-C2-C3-O4 122°; C2-C3-O4-C5 -69°; C3-O4-C5-C6 -171°; C5-C6-C7-C8 -99°; C6-C7-C8-C9 79° | 0.5 |
| 3 | C1-C2-C3-O4 2°; C2-C3-O4-C5 -163°; C3-O4-C5-C6 -149°; C5-C6-C7-C8 62°; C6-C7-C8-C9 -160° | 1.5 |
| 4 | C1-C2-C3-O4 2°; C2-C3-O4-C5 -165°; C3-O4-C5-C6 -156°; C5-C6-C7-C8 139°; C6-C7-C8-C9 -170° | 2.3 |
| 5 | C1-C2-C3-O4 135°; C2-C3-O4-C5 -161°; C3-O4-C5-C6 -134°; C5-C6-C7-C8 100°; C6-C7-C8-C9 174° | 5.5 |

C=C[C@@H](O/C=C\CC(C)=O)[C@H]1CO1

| conformer | shape | energy above the lowest (kJ/mol) |
| --- | --- | --- |
| 1 | C1-C2-C3-O4 -1°; C2-C3-O4-C5 -168°; C3-O4-C5-C6 -167°; C5-C6-C7-C8 -99°; C6-C7-C8-C9 79° | 0.0 |
| 2 | C1-C2-C3-O4 -4°; C2-C3-O4-C5 -169°; C3-O4-C5-C6 170°; C5-C6-C7-C8 98°; C6-C7-C8-C9 -78° | 0.5 |
| 3 | C1-C2-C3-O4 124°; C2-C3-O4-C5 -74°; C3-O4-C5-C6 -163°; C5-C6-C7-C8 98°; C6-C7-C8-C9 -84° | 2.4 |
| 4 | C1-C2-C3-O4 127°; C2-C3-O4-C5 -169°; C3-O4-C5-C6 171°; C5-C6-C7-C8 100°; C6-C7-C8-C9 -78° | 2.7 |
| 5 | C1-C2-C3-O4 -11°; C2-C3-O4-C5 -80°; C3-O4-C5-C6 154°; C5-C6-C7-C8 16°; C6-C7-C8-C9 71° | 6.4 |

C=C[C@@H](O/C=C/CC(C)=O)P(C)C

| conformer | shape | energy above the lowest (kJ/mol) |
| --- | --- | --- |
| 1 | C1-C2-C3-O4 140°; C2-C3-O4-C5 -159°; C3-O4-C5-C6 2°; C5-C6-C7-C8 115°; C6-C7-C8-C9 -50° | 0.0 |
| 2 | C1-C2-C3-O4 -8°; C2-C3-O4-C5 -157°; C3-O4-C5-C6 1°; C5-C6-C7-C8 116°; C6-C7-C8-C9 -51° | 1.8 |
| 3 | C1-C2-C3-O4 -3°; C2-C3-O4-C5 -134°; C3-O4-C5-C6 -4°; C5-C6-C7-C8 102°; C6-C7-C8-C9 73° | 3.8 |
| 4 | C1-C2-C3-O4 130°; C2-C3-O4-C5 -69°; C3-O4-C5-C6 -175°; C5-C6-C7-C8 105°; C6-C7-C8-C9 62° | 4.5 |
| 5 | C1-C2-C3-O4 -8°; C2-C3-O4-C5 -152°; C3-O4-C5-C6 -2°; C5-C6-C7-C8 134°; C6-C7-C8-C9 -162° | 6.9 |

C=C[C@@H](O/C=C\CC(C)=O)SC

| conformer | shape | energy above the lowest (kJ/mol) |
| --- | --- | --- |
| 1 | C1-C2-C3-O4 -12°; C2-C3-O4-C5 -164°; C3-O4-C5-C6 -163°; C5-C6-C7-C8 58°; C6-C7-C8-C9 49° | 0.0 |
| 2 | C1-C2-C3-O4 -5°; C2-C3-O4-C5 -87°; C3-O4-C5-C6 -175°; C5-C6-C7-C8 65°; C6-C7-C8-C9 -165° | 9.1 |
| 3 | C1-C2-C3-O4 119°; C2-C3-O4-C5 62°; C3-O4-C5-C6 -160°; C5-C6-C7-C8 -99°; C6-C7-C8-C9 80° | 9.5 |
| 4 | C1-C2-C3-O4 133°; C2-C3-O4-C5 -167°; C3-O4-C5-C6 -168°; C5-C6-C7-C8 102°; C6-C7-C8-C9 -79° | 10.1 |
| 5 | C1-C2-C3-O4 120°; C2-C3-O4-C5 62°; C3-O4-C5-C6 -152°; C5-C6-C7-C8 140°; C6-C7-C8-C9 -170° | 12.1 |